**Isomers, computed (isolated molecules, 298.15 K)**

C6H9N3O3 (±0.2 kcal/mol)

isomer: ΔH relative to the lowest isomer listed (kcal/mol)
- OCC/C(=C\NO)c1cnon1: 0.0
- OCC/C(=C/NO)c1cnon1: 0.6

C6H8ClNO3 (±0.5 kcal/mol)

- COC(=O)C[C@](O)(C#N)CCl: 27.7
- C=C[C@H](Cl)OC/C=C/[N+](=O)[O-]: 123.2
- NC(=O)C(=O)/C=C/[C@H](O)CCl: 27.9
- NC(=O)[C@H]1C(=O)OC[C@@H]1CCl: 0.0
- C=C(CCl)CO/C=C/[N+](=O)[O-]: 121.6
- N#C[C@](O)(CCl)CCC(=O)O: 16.1
- CC(=O)N[C@H](O)/C=C/C(=O)Cl: 20.8
- C=C(CO/C=C/CCl)[N+](=O)[O-]: 122.9

C5H8F2 (±0.3 kcal/mol)

- CC/C=C/C(F)F: 11.8
- F[C@H]1CC[C@H](F)C1: 0.0
- C=CC[C@H](F)CF: 20.4
- F[C@H]1CCC[C@@H]1F: 2.2
- C=CCCC(F)F: 12.0
- FC(F)CC1CC1: 17.9

C10H18N2O2S (±0.2 kcal/mol)

- NS(=O)(=O)[C@H]1CC[C@]23CCC[C@@H]2NC[C@@H]13: 37.9
- NS(=O)(=O)[C@H]1CC[C@]23CCC[C@H]2NC[C@@H]13: 2.5
- NS(=O)(=O)[C@H]1CC[C@]23CCC[C@@H]2NC[C@H]13: 0.0
- NS(=O)(=O)[C@H]1CC[C@@]23CCC[C@H]2NC[C@H]13: 36.2

C11H20BrN3O4 (±0.8 kcal/mol)

- NN[C@]1(CCO)C[C@@H](Br)[C@H](C(=O)O[C@@H]2CCCO2)N1: 5.2
- CN[C@]1(NO)[C@@H](C(C)=O)CC[C@](O)(Br)[C@@H]1NC(C)=O: 0.0

C13H14O3 (±0.3 kcal/mol)

- CC(=O)OC/C=C/C(=O)Cc1ccccc1: 0.0
- CC(=O)OC/C=C\C(=O)Cc1ccccc1: 0.9

C13H24OSi (±0.7 kcal/mol)

- C=C[C@H](OC/C=C/[Si](C)(C)C)C1CCC1: 28.7
- C=C[C@H](CC(C)=O)C[C@H](C=C)[Si](C)(C)C: 0.0

C6H8O2S (±0.19 kcal/mol)

- C=C/C=C(\S)C(=O)OC: 0.0
- C=C/C=C(/S)C(=O)OC: 3.8